**Computed reaction enthalpies from bond strengths (gas phase, 298.15 K, bond dissociation enthalpies in kJ/mol, machine-learned potential, ±2 kJ/mol)**

COC(C)(O)CCO + Br -> CC(O)(Br)CCO + CO; broken C-O in COC(C)(O)CCO 373.1, Br-H in Br 364.7; formed C-Br in CC(O)(Br)CCO 292.6, O-H in CO 438.1; ΔH 737.8 - 730.7 = 7.1 kJ/mol